**Enthalpies of isomers, computed (gas phase, 298.15 K)**

**C12H10N2O2 (±1.1 kJ/mol)**

isomer: enthalpy above the lowest of these (kJ/mol)
CC#C/N=C/C=C/c1ccc([N+](=O)[O-])cc1: 0.0
CC#C/N=C\C=C\c1ccc([N+](=O)[O-])cc1: 3.5
CC#C/N=C/C=C\c1ccc([N+](=O)[O-])cc1: 13.1
CC#C/N=C\C=C/c1ccc([N+](=O)[O-])cc1: 17.2

**C8H12F3NO (±1 kJ/mol)**

CC(C)(C)/C=C/C=N/OC(F)(F)F: 0.0
CC(C)(C)/C=C/C=N\OC(F)(F)F: 1.6
CC(C)(C)/C=C\C=N\OC(F)(F)F: 20.4
CC(C)(C)/C=C\C=N/OC(F)(F)F: 24.1

**C7H13NS (±0.8 kJ/mol)**

CS[C@@H]1C[N@@]1C1CCC1: 0.0
CS[C@@H]1C[N@]1C1CCC1: 3.2

**C10H17N5OS2 (±1.2 kJ/mol)**

C1CC[C@H]2[C@H](CNc3nnsn3)SCO[C@@H]2NC1: 0.0
C1CC[C@@H]2[C@H](CNc3nnsn3)SCO[C@@H]2NC1: 2.1
C1CC[C@@H]2[C@@H](NC1)OCS[C@@H]2CNc1nnsn1: 8.2
C1CC[C@@H]2[C@H](NC1)OCS[C@H]2CNc1nnsn1: 12.0

**C8H16FNO (±2 kJ/mol)**

CC(C)CC(=O)N(C)CCF: 0.0
CC(C)(C)N1CCO[C@@H](F)C1: 59.4
CC(=O)[C@@H](CF)CCN(C)C: 69.8
CCO[C@@H]1CC[C@@H](NC)[C@H]1F: 85.2

**C8H7NO2 (±0.9 kJ/mol)**

CC#CCC(=O)/C=C(\O)C#N: 0.0
CC#CCC(=O)/C=C(/O)C#N: 41.3